**Effects of one substituent (calculated, gas phase, 298.15 K, machine-learned potential, ±0.5 kcal/mol)**

Bond dissociation enthalpy

| substituent | molecule | product | bond dissociation enthalpy (kcal/mol) |
| --- | --- | --- | --- |
| aminomethyl | NCc1cccnc1N[N+](=O)[O-] | NCc1c[c]cnc1N[N+](=O)[O-] + [H] | 113.8 |
| isopropyl | CC(C)c1cccnc1N[N+](=O)[O-] | CC(C)c1c[c]cnc1N[N+](=O)[O-] + [H] | 113.8 |
| chloro | O=[N+]([O-])Nc1ncccc1Cl | O=[N+]([O-])Nc1nc[c]cc1Cl + [H] | 114.3 |
| acetyl | CC(=O)c1cccnc1N[N+](=O)[O-] | CC(=O)c1c[c]cnc1N[N+](=O)[O-] + [H] | 114.5 |
| H | O=[N+]([O-])Nc1ccccn1 | O=[N+]([O-])Nc1cc[c]cn1 + [H] | 114.6 |

| substituent | molecule | product | bond dissociation enthalpy (kcal/mol) |
| --- | --- | --- | --- |
| mercapto | OCCCCS | [CH2]CO + [CH2]CS | 88.5 |
| chloromethyl | OCCCCCCl | [CH2]CO + [CH2]CCCl | 89.6 |
| ethynyl | C#CCCCCO | C#CC[CH2] + [CH2]CO | 90.7 |
| acetoxy | CC(=O)OCCCCO | [CH2]COC(C)=O + [CH2]CO | 90.8 |
| methylsulfonyl | CS(=O)(=O)CCCCO | [CH2]CS(C)(=O)=O + [CH2]CO | 91.0 |

Proton affinity

| substituent | molecule | product | proton affinity (kcal/mol) |
| --- | --- | --- | --- |
| trifluoromethoxy | NC(Cc1ccncc1)OC(F)(F)F | [NH3+]C(Cc1ccncc1)OC(F)(F)F | 205.9 |
| hydroxy | NC(O)Cc1ccncc1 | [NH3+]C(O)Cc1ccncc1 | 214.3 |
| H | NCCc1ccncc1 | [NH3+]CCc1ccncc1 | 217.7 |
| dimethylamino | CN(C)C(N)Cc1ccncc1 | CN(C)C([NH3+])Cc1ccncc1 | 222.9 |
| acetamido | CC(=O)NC(N)Cc1ccncc1 | CC(=O)NC([NH3+])Cc1ccncc1 | 223.4 |